Calculated enthalpies of isomers (gas phase, 298.15 K):

C7H8N2O2 (±2 kJ/mol):

isomer	ΔH relative to the lowest isomer listed (kJ/mol)
C=Cc1cc(C(=O)OC)[nH]n1	0.0
C=Cc1cc(OC(C)=O)[nH]n1	9.4
NCc1ccc(ON=O)cc1	192.7
C=C(C)c1cc(C(N)=O)on1	43.2
N#CCc1cc(CCO)on1	99.9
NCc1ccccc1[N+](=O)[O-]	196.6

C13H14N8O2S (±4 kJ/mol):

isomer	ΔH relative to the lowest isomer listed (kJ/mol)
CNCC(=O)[C@H](CNc1ccc2cnncc2n1)Sc1nnno1	219.4
NS(=O)(=O)c1nnc(/C=N\c2ccnc(NCc3cc[nH]c3)c2)[nH]1	0.0
C=C[C@H]1COCCC[C@@H]1C#Cn1nnc(C(=O)Nc2nnsn2)n1	390.8

C16H18O2 (±1.2 kJ/mol):

isomer	ΔH relative to the lowest isomer listed (kJ/mol)
COc1ccc(/C=C/C=C/C=C\CC(C)=O)cc1	3.0
COc1ccc(/C=C/C=C/C=C/CC(C)=O)cc1	0.0
COc1ccc(/C=C/C=C\C=C\CC(C)=O)cc1	6.1
COc1ccc(/C=C/C=C\C=C/CC(C)=O)cc1	5.4

C14H17F3N2O2 (±1.3 kJ/mol):

isomer	ΔH relative to the lowest isomer listed (kJ/mol)
O/N=C\[C@]1(C(F)(F)F)CNC[C@H]([C@@H](O)c2ccccc2)C1	18.2
O/N=C/[C@]1(C(F)(F)F)CNC[C@@H]([C@@H](O)c2ccccc2)C1	0.0
O/N=C/[C@]1(C(F)(F)F)CNC[C@@H]([C@H](O)c2ccccc2)C1	12.9
O/N=C/[C@]1(C(F)(F)F)CNC[C@H]([C@@H](O)c2ccccc2)C1	14.1

C5H10ClO3P (±1.9 kJ/mol):

isomer	ΔH relative to the lowest isomer listed (kJ/mol)
CP(C)COC(=O)OCCl	155.2
CP(C)(=O)CC(=O)OCCl	0.0

C7H9F3N4OS (±1.1 kJ/mol):

isomer	ΔH relative to the lowest isomer listed (kJ/mol)
CNC[C@H](/C=N\O)c1nnc(C(F)(F)F)s1	1.5
CNC[C@H](/C=N/O)c1nnc(C(F)(F)F)s1	0.0

C15H21NS (±3 kJ/mol):

isomer	ΔH relative to the lowest isomer listed (kJ/mol)
c1ccc(CS[C@H]2CC[C@H]3NCC[C@H]3C2)cc1	31.8
C[C@H](c1ccccn1)[C@@]12CCCC[C@@H]1SCC2	0.0
CSc1cc(CCC(C)C)cc([C@H](C)C#N)c1	28.8
c1ccc(CCC[C@H]2NCC[C@H]3SC[C@@H]23)cc1	90.4
C#C/C=C/[C@]12CC[C@H](NC)S[C@H]1[C@H](C=C)CC2	313.5
c1ccc2c(c1)SCC[C@H]1CNCCCC[C@@H]21	64.8

C6H11NO (±1.5 kJ/mol):

isomer	ΔH relative to the lowest isomer listed (kJ/mol)
CC(=O)C[C@H]1CCN1	0.0
CO[C@H]1C[C@@H]1/C=C\N	92.1
NC/C=C\[C@H]1C[C@H]1O	68.3
N/C=C\[C@H]1C[C@@H]1CO	42.1